**Computed acidities (isolated molecules, 298.15 K, ±0.02 eV)**

OCc1cc(Cl)n[nH]1:

ion formed: atom, deprotonation enthalpy (eV)
OCc1cc(Cl)n[n-]1: N, 14.639
[O-]Cc1cc(Cl)n[nH]1: O, 15.344

CC(C)CNC(=O)NCCO:

CC(C)C[N-]C(=O)NCCO: N, 15.131
CC(C)CNC(=O)[N-]CCO: N, 15.172

NCc1ccc2cc(-c3ccccc3)oc2c1:

[NH-]Cc1ccc2cc(-c3ccccc3)oc2c1: N, 16.803